Binding of pairs of molecules (computed, isolated molecules, best geometry found, against the relaxed molecules far apart, ±0.1 kcal/mol)

| pair | energy gained on contact (kcal/mol) | closest contact |
| --- | --- | --- |
| C=C(C)C (isobutene) with C1CO1 (ethylene oxide) | 3.8 | H···O 2.60 Å |
| Clc1cncs1 with CNC (dimethylamine) | 5.2 | N···H 2.38 Å |
| C=C[C@@H](C)C=O with c1cnc[nH]1 | 6.8 | O···H 2.16 Å |
| C/C=C/C=O with CC(N)=O (acetamide) | 6.8 | O···H 2.04 Å |
| NC(N)=O (urea) with NO (hydroxylamine) | 9.1 | N···H 2.01 Å |
| [C-]#N (cyanide) with S=C=S (carbon disulfide) | 9.1 | N···S 2.84 Å |

19
C=C(C)C and C1CO1, energy gained on contact 3.8 kcal/mol
C -0.2013 -1.9261 0.0929
C -0.9472 -0.8384 0.3019
C -1.7298 -0.1874 -0.7981
C -1.0436 -0.1837 1.6464
H 0.3592 -2.3868 0.8953
H -0.1423 -2.3863 -0.8846
H -1.3989 0.8439 -0.9296
H -2.7921 -0.1573 -0.5490
H -1.6129 -0.7202 -1.7402
H -0.4712 -0.7261 2.3966
H -2.0832 -0.1329 1.9749
H -0.6719 0.8404 1.5877
C 2.1082 1.1175 0.1013
C 1.6155 1.0973 -1.2724
O 0.9183 1.8229 -0.2577
H 1.9456 0.2482 0.7252
H 2.9489 1.7487 0.3563
H 2.0968 1.7132 -2.0203
H 1.1020 0.2131 -1.6268

18
Clc1cncs1 and CNC, energy gained on contact 5.2 kcal/mol
Cl 0.4136 -5.2217 1.4929
C 0.3371 -3.6506 0.8319
C -0.5724 -2.6781 1.1147
N -0.3891 -1.5025 0.4315
C 0.6449 -1.5856 -0.3576
S 1.4728 -3.0933 -0.3301
H -1.3865 -2.7831 1.8128
H 0.9687 -0.7656 -0.9827
C -0.8014 2.4629 -1.3626
N -0.0864 1.4382 -0.6217
C 0.6197 1.9974 0.5188
H -1.3696 2.0064 -2.1705
H -0.0836 3.1542 -1.8043
H -1.4896 3.0493 -0.7393
H -0.7382 0.7402 -0.2840
H 1.0688 1.1947 1.1009
H -0.0264 2.5862 1.1834
H 1.4175 2.6510 0.1656

23
C=C[C@@H](C)C=O and c1cnc[nH]1, energy gained on contact 6.8 kcal/mol
C 2.7106 0.5094 -0.3070
C 1.4690 0.0321 -0.3741
C 0.7153 -0.1775 -1.6626
C 0.0541 -1.5443 -1.7373
C -0.2832 0.9510 -1.7832
O -1.4844 0.8233 -1.7167
H 3.2681 0.7590 -1.2004
H 3.2023 0.6502 0.6443
H 0.9326 -0.2114 0.5379
H 1.4206 -0.0402 -2.4885
H -0.5464 -1.6394 -2.6399
H 0.8106 -2.3263 -1.7307
H -0.5997 -1.6986 -0.8809
H 0.1639 1.9518 -1.9144
C -1.2894 1.1995 1.7373
C -0.7045 0.7085 2.8721
N -0.8562 -0.6578 2.9411
C -1.5278 -0.9799 1.8593
N -1.8215 0.1069 1.1008
H -1.3776 2.1917 1.3354
H -0.1880 1.2552 3.6406
H -1.8313 -1.9749 1.5831
H -2.2370 0.1116 0.1839